## Computed enthalpies of isomers (gas phase, 298.15 K)

### C7H9NO3 (±0.2 kcal/mol)

| isomer | relative enthalpy (kcal/mol) |
| --- | --- |
| N#CCC(=O)C[C@H](O)[C@H]1CO1 | 0.0 |
| N#CCC(=O)C[C@H](O)[C@@H]1CO1 | 0.2 |

### C8H14BN5O5S (±0.3 kcal/mol)

| isomer | relative enthalpy (kcal/mol) |
| --- | --- |
| O=CN(B(O)O)[C@H](S[C@@H]1CCN[C@@H](O)C1)c1nnon1 | 0.0 |
| O=CN(B(O)O)[C@H](S[C@H]1CCN[C@H](O)C1)c1nnon1 | 1.8 |
| O=CN(B(O)O)[C@H](S[C@H]1CCN[C@@H](O)C1)c1nnon1 | 5.1 |
| O=CN(B(O)O)[C@H](S[C@@H]1CCN[C@H](O)C1)c1nnon1 | 5.3 |

### C6H11BrClNS (±0.2 kcal/mol)

| isomer | relative enthalpy (kcal/mol) |
| --- | --- |
| CS[C@H]1CC[C@@H](Cl)[C@H](Br)N1 | 0.0 |
| CS[C@H]1CC[C@@H](Cl)[C@@H](Br)N1 | 5.1 |
| CS[C@H]1CC[C@H](Cl)[C@H](Br)N1 | 6.2 |
| CS[C@H]1CC[C@H](Cl)[C@@H](Br)N1 | 6.3 |

### C8H10N2O3S (±0.6 kcal/mol)

| isomer | relative enthalpy (kcal/mol) |
| --- | --- |
| CC(=O)Nc1ccc(S(N)(=O)=O)cc1 | 0.0 |
| NC(=O)CNS(=O)(=O)c1ccccc1 | 3.4 |
| CC(=O)Nc1cnccc1S(C)(=O)=O | 9.8 |
| CC(=O)Nc1ccc(S(C)(=O)=O)nc1 | 10.2 |
| CC(=O)Nc1cncc(S(C)(=O)=O)c1 | 11.3 |
| O=C(Oc1ccsn1)[C@H]1CCOCN1 | 22.7 |
| CC(=O)Cc1ccnc(S(C)(=O)=O)n1 | 24.6 |
| Cc1c(/C=N\OCO)csc1C(N)=O | 38.5 |
| O=S(=O)(c1cnccn1)[C@H]1CCOC1 | 42.9 |
| CS(=O)(=O)/C(Cc1ccncc1)=N/O | 59.8 |
| CCNC(=O)c1c(C)csc1[N+](=O)[O-] | 67.0 |
| CCOCc1ccnc(S)c1[N+](=O)[O-] | 87.1 |

### C8H14O5 (±0.2 kcal/mol)

| isomer | relative enthalpy (kcal/mol) |
| --- | --- |
| CCO[C@H]1CCC[C@@H](OC(=O)O)O1 | 0.0 |
| CCO[C@H]1CCC[C@H](OC(=O)O)O1 | 0.2 |

### C10H11NOS (±0.6 kcal/mol)

| isomer | relative enthalpy (kcal/mol) |
| --- | --- |
| COc1ccc(C[C@H](S)C#N)cc1 | 0.0 |
| COCSCc1ccc(C#N)cc1 | 0.8 |
| C#CCCN(C=O)Cc1cccs1 | 26.5 |

### C9H7NO5 (±0.7 kcal/mol)

| isomer | relative enthalpy (kcal/mol) |
| --- | --- |
| O=C(CC(=O)[N+](=O)[O-])Oc1ccccc1 | 0.0 |
| COC(=O)C(=O)c1ccc([N+](=O)[O-])cc1 | 1.3 |
| O=C(O)[C@H]1O[C@@H]1c1ccc([N+](=O)[O-])cc1 | 10.2 |

### C2H4BBrO2 (±0.16 kcal/mol)

| isomer | relative enthalpy (kcal/mol) |
| --- | --- |
| OB(O)/C=C\Br | 0.0 |
| OB(O)/C=C/Br | 0.7 |